# Proton affinities of C=CN(C(=O)c1ccc2ccccc2c1OCC)c1nnn[nH]1 (computed, gas phase, 298.15 K, ±3 kJ/mol)

ion formed	atom	proton affinity (kJ/mol)
C=CN(C(=O)c1ccc2ccccc2c1OCC)c1[nH]nn[nH+]1	N	923.2
C=CN(C(=O)c1ccc2ccccc2c1OCC)c1n[nH+]n[nH]1	N	904.7
C=CN(C(=[OH+])c1ccc2ccccc2c1OCC)c1nnn[nH]1	O	888.9
C=CN(C(=O)c1ccc2ccccc2c1OCC)c1nn[nH+][nH]1	N	858.0